Computed bonds broken and formed (gas phase, 298.15 K, bond dissociation enthalpies in kJ/mol, ±2 kJ/mol):

O=[N+]([O-])C(Br)CO + chloromethane (CCl) → CC(O)C(Br)[N+](=O)[O-] + hydrogen chloride (Cl); broken C-H in O=[N+]([O-])C(Br)CO 389.9, C-Cl in chloromethane (CCl) 349.7; formed C-C in CC(O)C(Br)[N+](=O)[O-] 362.8, H-Cl in hydrogen chloride (Cl) 431.1; ΔH 739.6 - 793.9 = -54.3 kJ/mol

CCC1CCC(C(C)(C)C)C1 + hydrogen chloride (Cl) → CC(C)(C)C1CCC(CCCl)C1 + hydrogen ([H][H]); broken C-H in CCC1CCC(C(C)(C)C)C1 424.5, Cl-H in hydrogen chloride (Cl) 431.1; formed C-Cl in CC(C)(C)C1CCC(CCCl)C1 357.6, H-H in hydrogen ([H][H]) 435.4; ΔH 855.6 - 793.0 = 62.6 kJ/mol